Conformers of O=C([C@H]1CCCOC1)[C@@H]1CCCOC1 (calculated, isolated molecules, atoms numbered as in the SMILES, hydrogens last, ±0.4 kJ/mol)

| conformer | shape | ΔE (kJ/mol) |
| --- | --- | --- |
| 1 | O1-C2-C3-C4 -59°; O1-C2-C9-C10 -112° | 0.00 |
| 2 | O1-C2-C3-C4 -38°; O1-C2-C9-C10 -10° | 0.03 |
| 3 | O1-C2-C3-C4 -118°; O1-C2-C9-C10 67° | 2.15 |
| 4 | O1-C2-C3-C4 -132°; O1-C2-C9-C10 -1° | 4.31 |
| 5 | O1-C2-C3-C4 -107°; O1-C2-C9-C10 -153° | 4.95 |